**Conformers, calculated (gas phase, atoms numbered as in the SMILES, hydrogens last, ±0.004 eV)**

CC(=O)N[C@@H]1CC[C@H](/C=C\c2cnccn2)C1:

conformer: shape | ΔE (eV)
1: C1-C2-N4-C5 -177°; C2-N4-C5-C6 -161°; C7-C8-C9-C10 96°; C9-C10-C11-C12 164° | 0.000
2: C1-C2-N4-C5 -178°; C2-N4-C5-C6 -159°; C7-C8-C9-C10 149°; C9-C10-C11-C12 -166° | 0.003
3: C1-C2-N4-C5 -180°; C2-N4-C5-C6 -77°; C7-C8-C9-C10 150°; C9-C10-C11-C12 -164° | 0.005
4: C1-C2-N4-C5 -180°; C2-N4-C5-C6 -78°; C7-C8-C9-C10 94°; C9-C10-C11-C12 167° | 0.011
5: C1-C2-N4-C5 -179°; C2-N4-C5-C6 -167°; C7-C8-C9-C10 147°; C9-C10-C11-C12 -168° | 0.036

CC(=O)N[C@@H]1CC[C@H](CNc2ccnnn2)c2c1cnnc2O:

1: C1-C2-N4-C5 -178°; C2-N4-C5-C6 -158°; C7-C8-C9-N10 50°; C8-C9-N10-C11 -104°; C9-N10-C11-C12 -171°; hydrogen bond N4-H···N16 2.20 Å | 0.000
2: C1-C2-N4-C5 179°; C2-N4-C5-C6 68°; C7-C8-C9-N10 173°; C8-C9-N10-C11 89°; C9-N10-C11-C12 17° | 0.029
3: C1-C2-N4-C5 -171°; C2-N4-C5-C6 72°; C7-C8-C9-N10 -50°; C8-C9-N10-C11 99°; C9-N10-C11-C12 20°; hydrogen bond N10-H···O3 1.95 Å | 0.083
4: C1-C2-N4-C5 174°; C2-N4-C5-C6 -79°; C7-C8-C9-N10 -78°; C8-C9-N10-C11 105°; C9-N10-C11-C12 174° | 0.105

CC(=O)N[C@@H]1CC[C@@H](CO)CO1:

1: C1-C2-N4-C5 -166°; C2-N4-C5-C6 -151°; C7-C8-C9-O10 -176°; C8-C9-O10-H25 -178°; N4 on C5 equatorial; C9 on C8 equatorial | 0.000
2: C1-C2-N4-C5 -177°; C2-N4-C5-C6 -80°; C7-C8-C9-O10 -177°; C8-C9-O10-H25 179°; N4 on C5 equatorial; C9 on C8 equatorial | 0.009
3: C1-C2-N4-C5 -175°; C2-N4-C5-C6 -82°; C7-C8-C9-O10 -178°; C8-C9-O10-H25 67°; N4 on C5 equatorial; C9 on C8 equatorial | 0.019
4: C1-C2-N4-C5 17°; C2-N4-C5-C6 -168°; C7-C8-C9-O10 61°; C8-C9-O10-H25 180°; N4 on C5 equatorial; C9 on C8 equatorial | 0.032
5: C1-C2-N4-C5 -179°; C2-N4-C5-C6 -80°; C7-C8-C9-O10 -63°; C8-C9-O10-H25 68°; N4 on C5 equatorial; C9 on C8 equatorial | 0.050